Calculated bonds broken and formed (gas phase, 298.15 K, bond dissociation enthalpies in kJ/mol, ±1.8 kJ/mol):

vinylacetylene (C#CC=C) + bromine (BrBr) -> C#CC=CBr + hydrogen bromide (Br); broken C-H in vinylacetylene (C#CC=C) 472.7, Br-Br in bromine (BrBr) 192.5; formed C-Br in C#CC=CBr 342.2, H-Br in hydrogen bromide (Br) 364.7; ΔH 665.2 - 706.9 = -41.7 kJ/mol